**Acidities, computed (isolated molecules, 298.15 K, machine-learned potential, ±0.6 kcal/mol)**

**CC(=O)CC(N)(O)CN(C)C**

ion formed: atom, deprotonation enthalpy (kcal/mol)
CC(=O)[CH-]C(N)(O)CN(C)C: C, 352.8
[CH2-]C(=O)CC(N)(O)CN(C)C: C, 353.2
CC(=O)CC(N)([O-])CN(C)C: O, 360.9
CC(=O)CC([NH-])(O)CN(C)C: N, 375.6

**CC(=O)CCC(N)(O)c1ccc(F)cc1**

CC(=O)[CH-]CC(N)(O)c1ccc(F)cc1: C, 346.9
[CH2-]C(=O)CCC(N)(O)c1ccc(F)cc1: C, 349.3
CC(=O)CCC(N)([O-])c1ccc(F)cc1: O, 357.1
CC(=O)CCC([NH-])(O)c1ccc(F)cc1: N, 371.8